## Reaction energies (calculated, gas phase, 298.15 K, ±0.7 kcal/mol)

{"reaction": "c1nc2c(o1)CCNC2 + ClCl -> ClC1NCCc2ocnc21 + Cl", "type": "chlorination of a saturated carbon", "heat_of_reaction_kcal_per_mol": -30.7}
{"reaction": "c1nc2c(o1)CCNC2 + O[N+](=O)[O-] -> O=[N+]([O-])c1nc2c(o1)CCNC2 + O", "type": "nitration of the aromatic ring with nitric acid", "heat_of_reaction_kcal_per_mol": -20.5}